## Calculated bond strengths (gas phase, 298.15 K, ±2 kJ/mol)

### NC(N)C(=O)NCC(=O)O

bond	radicals formed	bond dissociation enthalpy (kJ/mol)
N-H	NC(N)C(=O)[N]CC(=O)O + hydrogen atom, [H]	474
C-O	NC(N)C(=O)NC[C]=O + hydroxyl radical, [OH]	463
O-H	NC(N)C(=O)NCC([O])=O + hydrogen atom, [H]	462
N-H	[NH]C(N)C(=O)NCC(=O)O + hydrogen atom, [H]	420
C-N	NC(N)[C]=O + [NH]CC(=O)O	416
C-N	[NH]C(=O)C(N)N + [CH2]C(=O)O	396
C-C	[CH2]NC(=O)C(N)N + O=[C]O	355
C-C	N[CH]N + O=[C]NCC(=O)O	350
C-H	NC(N)C(=O)N[CH]C(=O)O + hydrogen atom, [H]	349
C-H	N[C](N)C(=O)NCC(=O)O + hydrogen atom, [H]	337
C-N	amino radical, [NH2] + N[CH]C(=O)NCC(=O)O	323

### NC(N)C(=O)NCC=O

bond	radicals formed	bond dissociation enthalpy (kJ/mol)
N-H	NC(N)C(=O)[N]CC=O + hydrogen atom, [H]	471
N-H	[NH]C(N)C(=O)NCC=O + hydrogen atom, [H]	421
C-N	NC(N)[C]=O + [NH]CC=O	419
C-N	[NH]C(=O)C(N)N + [CH2]C=O	387
C-H	NC(N)C(=O)NC[C]=O + hydrogen atom, [H]	383
C-C	N[CH]N + O=[C]NCC=O	350
C-H	N[C](N)C(=O)NCC=O + hydrogen atom, [H]	340
C-H	NC(N)C(=O)N[CH]C=O + hydrogen atom, [H]	335
C-N	amino radical, [NH2] + N[CH]C(=O)NCC=O	324
C-C	[CH2]NC(=O)C(N)N + formyl radical, [CH]=O	320

### NC(N)C(=O)NCCF

bond	radicals formed	bond dissociation enthalpy (kJ/mol)
C-F	[CH2]CNC(=O)C(N)N + fluorine atom, [F]	477
N-H	NC(N)C(=O)[N]CCF + hydrogen atom, [H]	468
C-N	NC(N)[C]=O + [NH]CCF	423
C-H	NC(N)C(=O)NC[CH]F + hydrogen atom, [H]	422
C-N	[NH]C(=O)C(N)N + [CH2]CF	422
N-H	[NH]C(N)C(=O)NCCF + hydrogen atom, [H]	421
C-H	NC(N)C(=O)N[CH]CF + hydrogen atom, [H]	395
C-C	[CH2]NC(=O)C(N)N + [CH2]F	358
C-C	N[CH]N + O=[C]NCCF	352
C-H	N[C](N)C(=O)NCCF + hydrogen atom, [H]	341
C-N	amino radical, [NH2] + N[CH]C(=O)NCCF	309

### NC(N)C(=O)NCCc1ccccc1

bond	radicals formed	bond dissociation enthalpy (kJ/mol)
C-H	NC(N)C(=O)NCCc1cc[c]cc1 + hydrogen atom, [H]	472
C-H	NC(N)C(=O)NCCc1c[c]ccc1 + hydrogen atom, [H]	471
C-H	NC(N)C(=O)NCCc1[c]cccc1 + hydrogen atom, [H]	470
N-H	NC(N)C(=O)[N]CCc1ccccc1 + hydrogen atom, [H]	468
C-C	[CH2]CNC(=O)C(N)N + phenyl radical, [c]1ccccc1	440
C-N	[NH]C(=O)C(N)N + [CH2]Cc1ccccc1	426
N-H	[NH]C(N)C(=O)NCCc1ccccc1 + hydrogen atom, [H]	425
C-N	NC(N)[C]=O + [NH]CCc1ccccc1	425
C-H	NC(N)C(=O)N[CH]Cc1ccccc1 + hydrogen atom, [H]	398
C-H	NC(N)C(=O)NC[CH]c1ccccc1 + hydrogen atom, [H]	381
C-C	N[CH]N + O=[C]NCCc1ccccc1	353
C-H	N[C](N)C(=O)NCCc1ccccc1 + hydrogen atom, [H]	350
C-N	amino radical, [NH2] + N[CH]C(=O)NCCc1ccccc1	312
C-C	[CH2]NC(=O)C(N)N + benzyl radical, [CH2]c1ccccc1	303

### NC(N)C(=O)NCF

bond	radicals formed	bond dissociation enthalpy (kJ/mol)
N-H	NC(N)C(=O)[N]CF + hydrogen atom, [H]	474
C-F	[CH2]NC(=O)C(N)N + fluorine atom, [F]	454
C-N	[NH]C(=O)C(N)N + [CH2]F	437
N-H	[NH]C(N)C(=O)NCF + hydrogen atom, [H]	422
C-N	NC(N)[C]=O + [NH]CF	413
C-H	NC(N)C(=O)N[CH]F + hydrogen atom, [H]	412
C-C	N[CH]N + O=[C]NCF	352
C-H	N[C](N)C(=O)NCF + hydrogen atom, [H]	339
C-N	amino radical, [NH2] + N[CH]C(=O)NCF	306

### NC(O)C(=O)NCBr

bond	radicals formed	bond dissociation enthalpy (kJ/mol)
N-H	NC(O)C(=O)[N]CBr + hydrogen atom, [H]	473
O-H	NC([O])C(=O)NCBr + hydrogen atom, [H]	464
N-H	[NH]C(O)C(=O)NCBr + hydrogen atom, [H]	431
C-N	NC(O)[C]=O + [NH]CBr	430
C-N	[NH]C(=O)C(N)O + [CH2]Br	417
C-H	NC(O)C(=O)N[CH]Br + hydrogen atom, [H]	402
C-O	N[CH]C(=O)NCBr + hydroxyl radical, [OH]	373
C-C	N[CH]O + O=[C]NCBr	372
C-H	N[C](O)C(=O)NCBr + hydrogen atom, [H]	350
C-N	amino radical, [NH2] + O=C([CH]O)NCBr	333
C-Br	[CH2]NC(=O)C(N)O + bromine atom, [Br]	267